Computed electron affinities of radicals (isolated molecules, 298.15 K, ±0.02 eV)

radical	anion	electron affinity (eV)
CC(C)c1cc(C[NH])on1	CC(C)c1cc(C[NH-])on1	1.260
CC(C)c1cc([O])no1	CC(C)c1cc([O-])no1	2.581
CC(C)(C)c1cc([O])on1	CC(C)(C)c1cc([O-])on1	2.618